**Proton affinities, calculated (isolated molecules, 298.15 K, from a machine-learned potential, ±0.5 kcal/mol)**

**COC(Cc1ccc(Cl)cc1)=NCOC(C)=O**

ion formed: atom; proton affinity (kcal/mol)
COC(Cc1ccc(Cl)cc1)=[NH+]COC(C)=O: N; 231.3
C[OH+]C(Cc1ccc(Cl)cc1)=NCOC(C)=O: O; 193.2
COC(Cc1ccc(Cl)cc1)=NC[OH+]C(C)=O: O; 189.5

**CC(N=[N+]=[N-])c1ccncc1**

CC(N=[N+]=[N-])c1cc[nH+]cc1: N; 224.3

**CC(=O)Oc1cnc(-c2ccccc2)nc1**

CC(=O)Oc1cnc(-c2ccccc2)[nH+]c1: N; 221.5
CC(=[OH+])Oc1cnc(-c2ccccc2)nc1: O; 191.9

**Cc1cnc(C(F)(F)F)nc1**

Cc1cnc(C(F)(F)F)[nH+]c1: N; 207.3

**O=C(Cc1ccncc1)OO**

O=C(Cc1cc[nH+]cc1)OO: N; 221.3
OOC(=[OH+])Cc1ccncc1: O; 187.6

**Cc1ncnc2ccc(Cl)cc12**

Cc1[nH+]cnc2ccc(Cl)cc12: N; 220.8
Cc1nc[nH+]c2ccc(Cl)cc12: N; 220.4

**COCc1ccc(S(C)=O)cc1**

COCc1ccc(S(C)=[OH+])cc1: O; 218.7
C[OH+]Cc1ccc(S(C)=O)cc1: O; 194.8

**C=CC(O)NC(=O)c1ccccc1**

C=CC(O)NC(=[OH+])c1ccccc1: O; 213.8

**COC(=O)CNC(=O)C(N)C=O**

COC(=O)CNC(=O)C([NH3+])C=O: N; 218.8
COC(=O)CNC(=[OH+])C(N)C=O: O; 215.2

**CC(=O)C1CCN(C(=O)O)C1**

CC(=O)C1CCN(C(O)=[OH+])C1: O; 211.7
CC(=[OH+])C1CCN(C(=O)O)C1: O; 205.1

**CC(=O)OCOC(=O)NCCO**

CC(=O)OCOC(=[OH+])NCCO: O; 218.1